## Isomers, computed (gas phase, 298.15 K)

### C8H7NO6 (±0.7 kcal/mol)

isomer	enthalpy above the lowest of these (kcal/mol)
O=C(COc1ccccc1)OO[N+](=O)[O-]	80.1
CC(=O)Oc1cc(C(C)=O)c([N+](=O)[O-])o1	10.0
O=C(Cc1ccco1)OC(=O)C[N+](=O)[O-]	0.0

### C13H15N3O5S2 (±1 kcal/mol)

isomer	enthalpy above the lowest of these (kcal/mol)
CS(=O)(=O)[C@](CO)(C(=O)c1cccc(CN)c1)c1nsnc1O	0.6
NS(=O)(=O)[C@H]1CN[C@H](OC(=O)c2cncc3cscc23)COC1	0.0

### C7H13NSi (±0.19 kcal/mol)

isomer	enthalpy above the lowest of these (kcal/mol)
C=C/C=C\N[C@H]([SiH3])C=C	0.9
C=C/C=C/N[C@H]([SiH3])C=C	0.0

### C17H29N3 (±0.9 kcal/mol)

isomer	enthalpy above the lowest of these (kcal/mol)
C=C[C@H]1CCC[C@@H](/N=N/[C@@H]2CCC[C@H]3CCN[C@H]3C2)C1	41.2
CC(C)[C@H]1C[C@H](N(C)C)[C@@H]2c3cn[nH]c3CCCC[C@@H]21	17.6
c1c[nH]c(CCC[C@]23CCCC[C@@H]2CCCCCN3)n1	0.0

### C5H12BN3O3 (±0.2 kcal/mol)

isomer	enthalpy above the lowest of these (kcal/mol)
O=CC[C@H]1C[C@H](NNB(O)O)N1	0.3
O=CC[C@H]1C[C@@H](NNB(O)O)N1	0.0

### C19H20O3 (±0.3 kcal/mol)

isomer	enthalpy above the lowest of these (kcal/mol)
CO[C@H]1C[C@@H]2CCOC[C@]21C(=O)c1ccc2ccccc2c1	13.4
CO[C@H]1C[C@H]2CCOC[C@@]21C(=O)c1ccc2ccccc2c1	12.3
CO[C@H]1C[C@@H]2CCOC[C@@]21C(=O)c1ccc2ccccc2c1	1.8
CO[C@H]1C[C@H]2CCOC[C@]21C(=O)c1ccc2ccccc2c1	0.0

### C18H27N3O2S (±0.3 kcal/mol)

isomer	enthalpy above the lowest of these (kcal/mol)
NS(=O)(=O)[C@H]1CCC[C@H]1CN[C@@]12NCC[C@H]1CCc1ccccc12	2.4
NS(=O)(=O)[C@H]1CCC[C@H]1CN[C@]12NCC[C@@H]1CCc1ccccc12	2.4
NS(=O)(=O)[C@H]1CCC[C@@H]1CN[C@]12NCC[C@@H]1CCc1ccccc12	1.2
NS(=O)(=O)[C@H]1CCC[C@@H]1CN[C@]12NCC[C@H]1CCc1ccccc12	0.0

### C10H12O (±0.5 kcal/mol)

isomer	enthalpy above the lowest of these (kcal/mol)
C#CCC1=CCC[C@H]1[C@@H]1CO1	80.5
CC#CC1=CCC[C@H]1C(C)=O	45.4
C=Cc1cc(C)c(C2CC2)o1	43.3
C1=C[C@H](c2ccco2)CCC1	24.4
CCc1ccccc1C(C)=O	0.0